Bonds broken and formed (calculated, gas phase, 298.15 K, bond dissociation enthalpies in kJ/mol, ±2 kJ/mol):

CCCOC(=O)NCC(C)=O + hydrogen peroxide (OO) → CCCOC(=O)NCC(=O)O + methanol (CO); broken C-C in CCCOC(=O)NCC(C)=O 362, O-O in hydrogen peroxide (OO) 210; formed C-O in CCCOC(=O)NCC(=O)O 459, C-O in methanol (CO) 384; ΔH 572 - 843 = -271 kJ/mol

CCCOC(=O)NCC(F)(F)F + chlorine (ClCl) → chloroethane (CCCl) + O=C(NCC(F)(F)F)OCCl; broken C-C in CCCOC(=O)NCC(F)(F)F 375, Cl-Cl in chlorine (ClCl) 242; formed C-Cl in chloroethane (CCCl) 354, C-Cl in O=C(NCC(F)(F)F)OCCl 346; ΔH 617 - 700 = -83 kJ/mol